Enthalpies of isomers (calculated, gas phase, 298.15 K)

C11H23NO2S (±1 kJ/mol)

isomer: enthalpy above the lowest of these (kJ/mol)
CC[C@@H]1C[C@@H](N(C)C)CC[C@H]1S(C)(=O)=O: 0.0
CC[C@@H]1C[C@H](N(C)C)CC[C@H]1S(C)(=O)=O: 2.9
CC[C@@H]1C[C@@H](N(C)C)CC[C@@H]1S(C)(=O)=O: 4.7
CC[C@@H]1C[C@H](N(C)C)CC[C@@H]1S(C)(=O)=O: 7.3

C10H15N3OS (±3 kJ/mol)

c1noc(CN[C@@H]2CC[C@H]3SCC[C@@H]23)n1: 0.0
C[C@@H]1CCC[C@@H]2C[C@@H](Oc3nnns3)[C@@H]21: 82.5

C12H13NO (±1 kJ/mol)

CC(=O)/N=C/C=C/Cc1ccccc1: 0.0
CC(=O)/N=C\C=C\Cc1ccccc1: 6.4
CC(=O)/N=C/C=C\Cc1ccccc1: 8.3
CC(=O)/N=C\C=C/Cc1ccccc1: 16.9

C13H20F3N7O (±1.4 kJ/mol)

CN1CN[C@@]2(NC(=O)C[C@@H](CC(F)(F)F)n3cnnn3)CCC[C@@H]12: 0.0
CN1CN[C@@]2(NC(=O)C[C@H](CC(F)(F)F)n3cnnn3)CCC[C@@H]12: 9.1
CN1CN[C@@]2(NC(=O)C[C@@H](CC(F)(F)F)n3cnnn3)CCC[C@H]12: 31.3
CN1CN[C@@]2(NC(=O)C[C@H](CC(F)(F)F)n3cnnn3)CCC[C@H]12: 39.2

C13H16N2O2SSi (±1.2 kJ/mol)

C[Si](C)(C)C#C[C@@H](C(=O)c1nncs1)[C@@H]1C[C@H]1C=O: 0.0
C[Si](C)(C)C#C[C@@H](C(=O)c1nncs1)[C@H]1C[C@@H]1C=O: 2.3
C[Si](C)(C)C#C[C@@H](C(=O)c1nncs1)[C@H]1C[C@H]1C=O: 4.3
C[Si](C)(C)C#C[C@@H](C(=O)c1nncs1)[C@@H]1C[C@@H]1C=O: 5.7

C6H6F2N2O3 (±1 kJ/mol)

N#C[C@@H]1COC[C@H]1C(F)(F)[N+](=O)[O-]: 0.0
N#C[C@@H]1COC[C@@H]1C(F)(F)[N+](=O)[O-]: 16.3